Reaction enthalpies from bond strengths, calculated (isolated molecules, 298.15 K, bond dissociation enthalpies in kcal/mol, from a machine-learned potential, ±0.6 kcal/mol)

CC(CCS)N[N+](=O)[O-] + chlorine (ClCl) → hydrogen chloride (Cl) + CC(CC(S)Cl)N[N+](=O)[O-]
Broken: H-C in CC(CCS)N[N+](=O)[O-] 93.6, Cl-Cl in chlorine (ClCl) 57.8
Formed: H-Cl in hydrogen chloride (Cl) 103.0, C-Cl in CC(CC(S)Cl)N[N+](=O)[O-] 76.1
ΔH = 151.4 - 179.1 = -27.7 kcal/mol

CC(CC[N+](=O)[O-])Cc1ccccc1 + hydrogen chloride (Cl) → CC(CCCl)Cc1ccccc1 + O=[NH+][O-]
Broken: C-N in CC(CC[N+](=O)[O-])Cc1ccccc1 62.5, Cl-H in hydrogen chloride (Cl) 103.0
Formed: C-Cl in CC(CCCl)Cc1ccccc1 84.9, N-H in O=[NH+][O-] 70.4
ΔH = 165.5 - 155.3 = 10.2 kcal/mol

CC(CC[N+](=O)[O-])OS(=O)(=O)O + hydrogen peroxide (OO) → O=S(=O)(O)O + CC(CC[N+](=O)[O-])OO
Broken: S-O in CC(CC[N+](=O)[O-])OS(=O)(=O)O 88.0, O-O in hydrogen peroxide (OO) 50.1
Formed: S-O in O=S(=O)(O)O 93.0, O-O in CC(CC[N+](=O)[O-])OO 46.0
ΔH = 138.1 - 139.0 = -0.9 kcal/mol

CC(CC[N+](=O)[O-])P(C)(C)=O + ammonia (N) → NCC[N+](=O)[O-] + CCP(C)(C)=O
Broken: C-C in CC(CC[N+](=O)[O-])P(C)(C)=O 87.9, N-H in ammonia (N) 107.2
Formed: C-N in NCC[N+](=O)[O-] 87.3, C-H in CCP(C)(C)=O 98.1
ΔH = 195.1 - 185.4 = 9.7 kcal/mol